# Computed electron affinities of radicals (gas phase, 298.15 K, ±2 kJ/mol)

{"radical": "C=Cc1nc(C[NH])cs1", "anion": "C=Cc1nc(C[NH-])cs1", "electron_affinity_kj_per_mol": 93.2}